# Computed isomers (isolated molecules, 298.15 K)

## C10H8F3NO (±0.2 kcal/mol)

| isomer | ΔH relative to the lowest isomer listed (kcal/mol) |
| --- | --- |
| O=C(CC(F)(F)F)/N=C/c1ccccc1 | 0.0 |
| O=C(CC(F)(F)F)/N=C\c1ccccc1 | 3.4 |

## C8H18O3Si (±0.5 kcal/mol)

| isomer | ΔH relative to the lowest isomer listed (kcal/mol) |
| --- | --- |
| COC(=O)C[C@H](CO)[Si](C)(C)C | 11.0 |
| C[Si](C)(C)CC(=O)OCCCO | 2.5 |
| CCCOC(=O)OC[Si](C)(C)C | 7.6 |
| C[Si](C)(C)C[C@H](CO)CC(=O)O | 0.0 |
| CC(=O)O[C@H](CO)C[Si](C)(C)C | 4.8 |